**Proton affinities (calculated, gas phase, 298.15 K, ±0.6 kcal/mol)**

CC(C)(C)c1ccc(C(C)(C)C)nc1:

ion formed: atom; proton affinity (kcal/mol)
- CC(C)(C)c1ccc(C(C)(C)C)[nH+]c1: N; 234.8

CC(C)(C)c1ccc(C(N)=O)cn1:

- CC(C)(C)c1ccc(C(N)=O)c[nH+]1: N; 226.7
- CC(C)(C)c1ccc(C(N)=[OH+])cn1: O; 211.0

CC(C)(C)c1ccc(C2CC2)nc1:

- CC(C)(C)c1ccc(C2CC2)[nH+]c1: N; 232.1

CC(C)(C)c1ccc(C=O)cn1:

- CC(C)(C)c1ccc(C=O)c[nH+]1: N; 223.6
- CC(C)(C)c1ccc(C=[OH+])cn1: O; 199.9